Enthalpies of homolysis, calculated (isolated molecules, 298.15 K, ±2 kJ/mol):

CC(=O)OC(C)Cc1ccco1

| bond | radicals formed | enthalpy of homolysis (kJ/mol) |
| --- | --- | --- |
| C-C | C[CH]OC(C)=O + [CH2]c1ccco1 | 310 |
| C-H | CC(=O)OC(C)[CH]c1ccco1 + hydrogen atom ([H]) | 361 |
| C-O | CC([O])=O + C[CH]Cc1ccco1 | 380 |
| C-C | CC(=O)O[CH]Cc1ccco1 + methyl radical ([CH3]) | 380 |
| C-C | methyl radical ([CH3]) + CC(Cc1ccco1)O[C]=O | 390 |
| C-H | C[C](Cc1ccco1)OC(C)=O + hydrogen atom ([H]) | 412 |
| C-H | [CH2]C(=O)OC(C)Cc1ccco1 + hydrogen atom ([H]) | 414 |
| C-O | acetyl radical (C[C]=O) + CC([O])Cc1ccco1 | 422 |
| C-H | [CH2]C(Cc1ccco1)OC(C)=O + hydrogen atom ([H]) | 431 |
| C-C | [CH2]C(C)OC(C)=O + [c]1ccco1 | 474 |
| C-H | CC(=O)OC(C)Cc1cc[c]o1 + hydrogen atom ([H]) | 501 |
| C-H | CC(=O)OC(C)Cc1c[c]co1 + hydrogen atom ([H]) | 501 |
| C-H | CC(=O)OC(C)Cc1[c]cco1 + hydrogen atom ([H]) | 502 |

CC(=O)OC(C)Cc1cccs1

| bond | radicals formed | enthalpy of homolysis (kJ/mol) |
| --- | --- | --- |
| C-C | C[CH]OC(C)=O + [CH2]c1cccs1 | 313 |
| C-H | CC(=O)OC(C)[CH]c1cccs1 + hydrogen atom ([H]) | 362 |
| C-O | CC([O])=O + C[CH]Cc1cccs1 | 379 |
| C-C | CC(=O)O[CH]Cc1cccs1 + methyl radical ([CH3]) | 379 |
| C-C | methyl radical ([CH3]) + CC(Cc1cccs1)O[C]=O | 393 |
| C-H | [CH2]C(=O)OC(C)Cc1cccs1 + hydrogen atom ([H]) | 412 |
| C-H | C[C](Cc1cccs1)OC(C)=O + hydrogen atom ([H]) | 413 |
| C-O | acetyl radical (C[C]=O) + CC([O])Cc1cccs1 | 423 |
| C-H | [CH2]C(Cc1cccs1)OC(C)=O + hydrogen atom ([H]) | 431 |
| C-C | [CH2]C(C)OC(C)=O + [c]1cccs1 | 457 |
| C-H | CC(=O)OC(C)Cc1[c]ccs1 + hydrogen atom ([H]) | 483 |
| C-H | CC(=O)OC(C)Cc1c[c]cs1 + hydrogen atom ([H]) | 483 |
| C-H | CC(=O)OC(C)Cc1cc[c]s1 + hydrogen atom ([H]) | 492 |

CC(=O)OCC(=O)OC(C)C

| bond | radicals formed | enthalpy of homolysis (kJ/mol) |
| --- | --- | --- |
| C-O | CC([O])=O + [CH2]C(=O)OC(C)C | 348 |
| C-C | C[CH]OC(=O)COC(C)=O + methyl radical ([CH3]) | 378 |
| C-C | [CH2]OC(C)=O + CC(C)O[C]=O | 379 |
| C-O | CC(=O)OCC([O])=O + isopropyl radical (C[CH]C) | 390 |
| C-H | CC(=O)O[CH]C(=O)OC(C)C + hydrogen atom ([H]) | 391 |
| C-C | methyl radical ([CH3]) + CC(C)OC(=O)CO[C]=O | 402 |
| C-H | [CH2]C(=O)OCC(=O)OC(C)C + hydrogen atom ([H]) | 413 |
| C-H | C[C](C)OC(=O)COC(C)=O + hydrogen atom ([H]) | 416 |
| C-O | acetyl radical (C[C]=O) + CC(C)OC(=O)C[O] | 426 |
| C-O | CC(=O)OC[C]=O + CC(C)[O] | 427 |
| C-H | [CH2]C(C)OC(=O)COC(C)=O + hydrogen atom ([H]) | 431 |

CC(=O)OCC(=O)OC(C)CC1CO1

| bond | radicals formed | enthalpy of homolysis (kJ/mol) |
| --- | --- | --- |
| C-O | CC([O])=O + [CH2]C(=O)OC(C)CC1CO1 | 351 |
| C-C | C[CH]OC(=O)COC(C)=O + [CH2]C1CO1 | 369 |
| C-C | [CH2]OC(C)=O + CC(CC1CO1)O[C]=O | 381 |
| C-C | CC(=O)OCC(=O)O[CH]CC1CO1 + methyl radical ([CH3]) | 385 |
| C-O | CC(=O)OCC([O])=O + C[CH]CC1CO1 | 393 |
| C-H | CC(=O)O[CH]C(=O)OC(C)CC1CO1 + hydrogen atom ([H]) | 396 |
| C-C | methyl radical ([CH3]) + CC(CC1CO1)OC(=O)CO[C]=O | 401 |
| C-C | [CH2]C(C)OC(=O)COC(C)=O + [CH]1CO1 | 409 |
| C-H | [CH2]C(=O)OCC(=O)OC(C)CC1CO1 + hydrogen atom ([H]) | 413 |
| C-H | CC(=O)OCC(=O)OC(C)[CH]C1CO1 + hydrogen atom ([H]) | 414 |
| C-H | C[C](CC1CO1)OC(=O)COC(C)=O + hydrogen atom ([H]) | 416 |
| C-O | acetyl radical (C[C]=O) + CC(CC1CO1)OC(=O)C[O] | 425 |
| C-O | CC(=O)OC[C]=O + CC([O])CC1CO1 | 428 |
| C-H | CC(=O)OCC(=O)OC(C)C[C]1CO1 + hydrogen atom ([H]) | 429 |
| C-H | [CH2]C(CC1CO1)OC(=O)COC(C)=O + hydrogen atom ([H]) | 431 |
| C-H | CC(=O)OCC(=O)OC(C)CC1[CH]O1 + hydrogen atom ([H]) | 435 |

CC(=O)OCC(=O)OC(C)Cc1ccco1

| bond | radicals formed | enthalpy of homolysis (kJ/mol) |
| --- | --- | --- |
| C-C | C[CH]OC(=O)COC(C)=O + [CH2]c1ccco1 | 313 |
| C-O | CC([O])=O + [CH2]C(=O)OC(C)Cc1ccco1 | 351 |
| C-H | CC(=O)OCC(=O)OC(C)[CH]c1ccco1 + hydrogen atom ([H]) | 358 |
| C-C | [CH2]OC(C)=O + CC(Cc1ccco1)O[C]=O | 378 |
| C-C | CC(=O)OCC(=O)O[CH]Cc1ccco1 + methyl radical ([CH3]) | 383 |
| C-H | CC(=O)O[CH]C(=O)OC(C)Cc1ccco1 + hydrogen atom ([H]) | 391 |
| C-O | CC(=O)OCC([O])=O + C[CH]Cc1ccco1 | 393 |
| C-C | methyl radical ([CH3]) + CC(Cc1ccco1)OC(=O)CO[C]=O | 404 |
| C-H | [CH2]C(=O)OCC(=O)OC(C)Cc1ccco1 + hydrogen atom ([H]) | 413 |
| C-H | C[C](Cc1ccco1)OC(=O)COC(C)=O + hydrogen atom ([H]) | 414 |
| C-O | CC(=O)OC[C]=O + CC([O])Cc1ccco1 | 426 |
| C-O | acetyl radical (C[C]=O) + CC(Cc1ccco1)OC(=O)C[O] | 427 |
| C-H | [CH2]C(Cc1ccco1)OC(=O)COC(C)=O + hydrogen atom ([H]) | 432 |
| C-C | [CH2]C(C)OC(=O)COC(C)=O + [c]1ccco1 | 475 |
| C-H | CC(=O)OCC(=O)OC(C)Cc1cc[c]o1 + hydrogen atom ([H]) | 501 |
| C-H | CC(=O)OCC(=O)OC(C)Cc1c[c]co1 + hydrogen atom ([H]) | 502 |
| C-H | CC(=O)OCC(=O)OC(C)Cc1[c]cco1 + hydrogen atom ([H]) | 503 |

CC(=O)OCC(C)OC(=O)CC(C)(C)C

| bond | radicals formed | enthalpy of homolysis (kJ/mol) |
| --- | --- | --- |
| C-C | [CH2]C(=O)OC(C)COC(C)=O + tert-butyl radical (C[C](C)C) | 351 |
| C-C | C[C](C)CC(=O)OC(C)COC(C)=O + methyl radical ([CH3]) | 364 |
| C-C | [CH2]OC(C)=O + C[CH]OC(=O)CC(C)(C)C | 377 |
| C-O | CC([O])=O + [CH2]C(C)OC(=O)CC(C)(C)C | 381 |
| C-C | CC(=O)OC[CH]OC(=O)CC(C)(C)C + methyl radical ([CH3]) | 383 |
| C-O | C[CH]COC(C)=O + CC(C)(C)CC([O])=O | 383 |
| C-C | CC(=O)OCC(C)O[C]=O + [CH2]C(C)(C)C | 395 |
| C-H | CC(=O)OCC(C)OC(=O)[CH]C(C)(C)C + hydrogen atom ([H]) | 399 |
| C-C | methyl radical ([CH3]) + CC(CO[C]=O)OC(=O)CC(C)(C)C | 400 |
| C-H | C[C](COC(C)=O)OC(=O)CC(C)(C)C + hydrogen atom ([H]) | 417 |
| C-H | [CH2]C(=O)OCC(C)OC(=O)CC(C)(C)C + hydrogen atom ([H]) | 420 |
| C-H | CC(=O)O[CH]C(C)OC(=O)CC(C)(C)C + hydrogen atom ([H]) | 423 |
| C-O | acetyl radical (C[C]=O) + CC(C[O])OC(=O)CC(C)(C)C | 425 |
| C-H | [CH2]C(C)(C)CC(=O)OC(C)COC(C)=O + hydrogen atom ([H]) | 430 |
| C-O | CC(=O)OCC(C)[O] + CC(C)(C)C[C]=O | 430 |
| C-H | [CH2]C(COC(C)=O)OC(=O)CC(C)(C)C + hydrogen atom ([H]) | 431 |